**Enthalpies of homolysis of c1ncnc(Cc2[nH]nnc2Sc2cnc3c(n2)CCCC3)n1, calculated (gas phase, 298.15 K, from a machine-learned potential, ±3 kJ/mol)**

bond: radicals formed; enthalpy of homolysis (kJ/mol)
C-C: [c]1ncncn1 + [CH2]c1[nH]nnc1Sc1cnc2c(n1)CCCC2; 394
C-C: [CH2]c1ncncn1 + [c]1[nH]nnc1Sc1cnc2c(n1)CCCC2; 458
C-S: [c]1nn[nH]c1Cc1ncncn1 + [S]c1cnc2c(n1)CCCC2; 391
C-S: [S]c1nn[nH]c1Cc1ncncn1 + [c]1cnc2c(n1)CCCC2; 324
C-H: [c]1ncnc(Cc2[nH]nnc2Sc2cnc3c(n2)CCCC3)n1 + [H]; 455
C-H: [CH](c1ncncn1)c1[nH]nnc1Sc1cnc2c(n1)CCCC2 + [H]; 342
N-H: c1ncnc(CC2=C(Sc3cnc4c(n3)CCCC4)N=N[N]2)n1 + [H]; 421
C-H: [c]1nc2c(nc1Sc1nn[nH]c1Cc1ncncn1)CCCC2 + [H]; 449
C-H: [CH]1CCCc2ncc(Sc3nn[nH]c3Cc3ncncn3)nc21 + [H]; 364
C-H: [CH]1CCc2ncc(Sc3nn[nH]c3Cc3ncncn3)nc2C1 + [H]; 416
C-H: [CH]1CCc2nc(Sc3nn[nH]c3Cc3ncncn3)cnc2C1 + [H]; 415
C-H: [CH]1CCCc2nc(Sc3nn[nH]c3Cc3ncncn3)cnc21 + [H]; 359